# Bond lengths and angles (computed, gas phase, atoms numbered as in the SMILES, hydrogens last)

## CC(=O)NCOC[SiH3]

| bond | length (Å) |
| --- | --- |
| C1-C2 | 1.509 |
| C2=O3 | 1.216 |
| C2-N4 | 1.368 |
| N4-C5 | 1.437 |
| C5-O6 | 1.407 |
| O6-C7 | 1.426 |
| C7-Si8 | 1.879 |

| angle | value (degrees) |
| --- | --- |
| C1-C2-O3 | 122.2 |
| C1-C2-N4 | 115.2 |
| O3-C2-N4 | 122.6 |
| C2-N4-C5 | 122.8 |
| N4-C5-O6 | 113.4 |
| C5-O6-C7 | 113.0 |
| O6-C7-Si8 | 107.8 |

## CC(=O)NCOCc1ccccc1

| bond | length (Å) |
| --- | --- |
| C1-C2 | 1.506 |
| C2=O3 | 1.217 |
| C2-N4 | 1.371 |
| N4-C5 | 1.437 |
| C5-O6 | 1.409 |
| O6-C7 | 1.421 |
| C7-C8 | 1.510 |
| C8:C9 | 1.392 |
| C9:C10 | 1.392 |
| C10:C11 | 1.390 |
| C11:C12 | 1.393 |
| C12:C13 | 1.390 |
| C13:C8 | 1.395 |

| angle | value (degrees) |
| --- | --- |
| C1-C2-O3 | 123.1 |
| C1-C2-N4 | 114.4 |
| O3-C2-N4 | 122.5 |
| C2-N4-C5 | 121.9 |
| N4-C5-O6 | 114.1 |
| C5-O6-C7 | 113.9 |
| O6-C7-C8 | 113.6 |
| C7-C8-C9 | 120.2 |
| C7-C8-C13 | 120.6 |
| C9-C8-C13 | 119.1 |
| C8-C9-C10 | 120.5 |
| C9-C10-C11 | 120.1 |
| C10-C11-C12 | 119.6 |
| C11-C12-C13 | 120.2 |

## CC(=O)OCOCC#N

| bond | length (Å) |
| --- | --- |
| C1-C2 | 1.493 |
| C2=O3 | 1.203 |
| C2-O4 | 1.361 |
| O4-C5 | 1.421 |
| C5-O6 | 1.394 |
| O6-C7 | 1.410 |
| C7-C8 | 1.475 |
| C8#N9 | 1.156 |

| angle | value (degrees) |
| --- | --- |
| C1-C2-O3 | 126.1 |
| C1-C2-O4 | 110.7 |
| O3-C2-O4 | 123.2 |
| C2-O4-C5 | 116.7 |
| O4-C5-O6 | 112.0 |
| C5-O6-C7 | 114.8 |
| O6-C7-C8 | 112.0 |
| C7-C8-N9 | 179.6 |

## CC(=O)OCOCC(C)(C)C

| bond | length (Å) |
| --- | --- |
| C1-C2 | 1.498 |
| C2=O3 | 1.200 |
| C2-O4 | 1.357 |
| O4-C5 | 1.432 |
| C5-O6 | 1.379 |
| O6-C7 | 1.422 |
| C7-C8 | 1.521 |
| C8-C9 | 1.526 |
| C8-C10 | 1.526 |
| C8-C11 | 1.526 |

| angle | value (degrees) |
| --- | --- |
| C1-C2-O3 | 125.7 |
| C1-C2-O4 | 110.5 |
| O3-C2-O4 | 123.8 |
| C2-O4-C5 | 115.5 |
| O4-C5-O6 | 111.6 |
| C5-O6-C7 | 113.3 |
| O6-C7-C8 | 109.5 |
| C7-C8-C9 | 109.9 |
| C7-C8-C10 | 109.7 |
| C7-C8-C11 | 107.5 |
| C9-C8-C10 | 110.0 |
| C9-C8-C11 | 109.9 |
| C10-C8-C11 | 109.8 |

## CC(=O)OCOCC(N)=O

| bond | length (Å) |
| --- | --- |
| C1-C2 | 1.497 |
| C2=O3 | 1.200 |
| C2-O4 | 1.361 |
| O4-C5 | 1.425 |
| C5-O6 | 1.386 |
| O6-C7 | 1.418 |
| C7-C8 | 1.515 |
| C8-N9 | 1.348 |
| C8=O10 | 1.216 |

| angle | value (degrees) |
| --- | --- |
| C1-C2-O3 | 126.1 |
| C1-C2-O4 | 110.5 |
| O3-C2-O4 | 123.4 |
| C2-O4-C5 | 115.2 |
| O4-C5-O6 | 111.6 |
| C5-O6-C7 | 113.4 |
| O6-C7-C8 | 110.6 |
| C7-C8-N9 | 115.4 |
| C7-C8-O10 | 120.0 |
| N9-C8-O10 | 124.6 |

## CC(=O)OCOCC1CC1

| bond | length (Å) |
| --- | --- |
| C1-C2 | 1.499 |
| C2=O3 | 1.203 |
| C2-O4 | 1.352 |
| O4-C5 | 1.438 |
| C5-O6 | 1.378 |
| O6-C7 | 1.426 |
| C7-C8 | 1.492 |
| C8-C9 | 1.499 |
| C9-C10 | 1.504 |
| C10-C8 | 1.502 |

| angle | value (degrees) |
| --- | --- |
| C1-C2-O3 | 125.3 |
| C1-C2-O4 | 110.4 |
| O3-C2-O4 | 124.2 |
| C2-O4-C5 | 117.3 |
| O4-C5-O6 | 111.8 |
| C5-O6-C7 | 114.1 |
| O6-C7-C8 | 108.6 |
| C7-C8-C9 | 119.0 |
| C7-C8-C10 | 117.9 |
| C9-C8-C10 | 60.1 |
| C8-C9-C10 | 60.1 |
| C9-C10-C8 | 59.8 |